Distorted molecules, calculated positions (Å), relaxed positions (Å), forces (eV/Å, ±0.009) and work on the way back, half of force times distance (eV). Atoms in the order of the SMILES, hydrogens last

F/C=C/C=C\C=C/c1ccc(F)cc1

atom x y z x0 y0 z0 Fx Fy Fz work
F1 5.028 1.699 2.997 4.972 1.760 3.062 0.478 -0.422 1.213 0.013
C2 3.958 0.865 3.016 3.934 0.916 2.989 0.522 1.931 -2.207 0.073
C3 3.133 1.117 1.990 2.993 1.051 2.055 -3.677 -3.703 1.506 0.429
C4 1.904 0.136 1.958 1.879 0.129 1.981 2.418 -0.531 1.032 -0.016
C5 0.907 0.196 1.065 0.863 0.182 1.095 -3.523 -2.294 -1.021 0.078
C6 0.643 1.190 -0.051 0.669 1.221 0.102 6.916 0.789 7.190 0.652
C7 -0.307 1.213 -0.876 -0.260 1.223 -0.875 -4.278 -2.762 -2.202 -0.115
C8 -1.290 0.150 -1.280 -1.193 0.142 -1.219 3.351 -1.942 1.759 0.224
C9 -0.775 -1.197 -1.245 -0.823 -1.207 -1.198 -7.322 0.785 -2.610 0.110
C10 -1.791 -2.180 -1.656 -1.730 -2.206 -1.535 7.281 -1.005 3.454 0.444
C11 -2.990 -1.722 -1.994 -3.011 -1.840 -1.903 0.126 -10.499 -0.022 0.617
F12 -3.848 -2.756 -2.131 -3.893 -2.799 -2.229 -1.206 -0.584 -0.772 0.078
C13 -3.444 -0.575 -2.005 -3.411 -0.518 -1.963 -5.090 7.261 -1.082 0.100
C14 -2.606 0.347 -1.597 -2.492 0.466 -1.627 1.977 8.574 0.677 0.613
H15 3.928 0.094 3.778 3.964 0.150 3.750 0.101 0.224 -0.220 0.011
H16 3.066 1.927 1.296 3.087 1.861 1.348 0.894 0.351 0.014 -0.002
H17 2.004 -0.812 2.701 1.876 -0.676 2.707 -0.535 2.535 -1.730 0.201
H18 0.007 -0.636 1.170 0.106 -0.589 1.153 2.500 2.045 -0.179 0.173
H19 1.449 2.076 0.214 1.286 2.106 0.186 -2.516 -1.647 -1.658 0.204
H20 -0.429 2.029 -1.415 -0.354 2.123 -1.470 -0.405 3.864 -2.487 0.235
H21 0.150 -1.445 -0.972 0.191 -1.479 -0.944 3.419 -0.876 0.977 0.099
H22 -1.438 -3.283 -1.320 -1.451 -3.249 -1.530 -1.659 2.448 -1.575 0.218
H23 -4.422 -0.226 -2.293 -4.418 -0.275 -2.268 -0.259 -0.737 -0.011 0.017
H24 -2.902 1.594 -1.590 -2.787 1.506 -1.669 0.487 -3.806 -0.044 0.197

Sum of the work: 4.653 eV. Energy above the relaxed shape: 4.724 eV

O=[N+]([O-])/C=C/c1ccc(F)cc1

atom x y z x0 y0 z0 Fx Fy Fz work
O1 4.201 0.907 1.891 4.094 0.830 1.876 -3.133 -1.957 -2.220 0.260
N2 3.503 0.228 0.941 3.528 0.265 0.948 1.032 5.948 5.936 0.144
O3 4.099 -0.349 0.141 4.087 -0.383 0.075 0.909 -3.011 -3.512 0.162
C4 2.036 0.522 0.919 2.082 0.398 0.921 2.546 -3.400 -2.592 0.267
C5 1.346 -0.166 0.019 1.377 -0.179 -0.051 -0.052 -0.483 -2.138 0.077
C6 -0.099 -0.086 -0.243 -0.074 -0.127 -0.203 0.145 -0.808 0.367 0.026
C7 -0.593 -0.806 -1.363 -0.653 -0.806 -1.278 -1.708 2.276 3.439 0.197
C8 -2.066 -0.701 -1.409 -2.027 -0.797 -1.479 11.883 -11.957 -15.314 1.342
C9 -2.679 -0.124 -0.641 -2.814 -0.098 -0.584 -15.623 8.547 10.117 1.454
F10 -4.237 -0.056 -0.744 -4.141 -0.081 -0.764 3.557 -0.436 -0.083 0.177
C11 -2.293 0.564 0.427 -2.280 0.589 0.495 -0.911 2.541 4.478 0.178
C12 -1.021 0.571 0.737 -0.908 0.571 0.679 6.739 0.781 0.032 0.380
H13 1.693 1.096 1.655 1.720 0.988 1.744 -0.881 2.279 2.822 -0.009
H14 1.913 -0.777 -0.759 1.935 -0.738 -0.792 -0.573 0.791 1.399 -0.014
H15 0.003 -1.446 -1.995 -0.018 -1.348 -1.965 -0.122 0.219 -0.121 0.010
H16 -2.427 -1.341 -2.225 -2.484 -1.317 -2.307 -0.615 0.685 0.466 0.007
H17 -2.888 1.049 1.189 -2.937 1.122 1.166 -0.921 -0.104 -0.697 0.027
H18 -0.431 1.204 1.632 -0.488 1.109 1.517 -2.272 -1.911 -2.378 0.292

Sum of the work: 4.975 eV. Energy above the relaxed shape: 4.699 eV

CSCOCOCC(F)(F)F

atom x y z x0 y0 z0 Fx Fy Fz work
C1 -1.438 -1.139 -3.360 -1.465 -1.106 -3.301 -0.167 0.144 2.847 0.089
S2 -2.366 0.067 -2.046 -2.255 0.032 -2.151 2.412 -0.800 -1.060 0.204
C3 -0.800 0.760 -1.288 -0.794 0.677 -1.363 0.198 -5.018 -3.270 0.331
O4 -0.112 -0.346 -0.595 -0.138 -0.346 -0.624 -4.487 -0.019 -2.205 0.090
C5 0.989 0.055 -0.061 1.043 0.100 -0.031 4.334 -0.621 2.895 0.146
O6 0.796 0.959 0.994 0.808 1.028 1.003 -0.406 0.690 0.693 0.024
C7 0.093 0.403 2.124 0.157 0.481 2.123 5.864 6.481 0.217 0.440
C8 1.117 0.130 3.189 1.156 0.071 3.183 0.930 -2.613 -0.281 0.096
F9 0.461 -0.362 4.230 0.514 -0.424 4.247 -0.153 -0.723 0.526 0.023
F10 2.051 -0.858 2.741 1.995 -0.874 2.741 -1.629 1.542 0.770 0.033
F11 1.832 1.114 3.653 1.897 1.098 3.595 0.276 0.870 -0.528 0.017
H12 -0.834 -1.879 -2.728 -0.898 -1.856 -2.757 -1.063 1.063 -0.978 0.060
H13 -2.268 -1.605 -3.876 -2.259 -1.592 -3.864 0.136 -0.092 -0.161 -0.001
H14 -0.774 -0.568 -3.995 -0.818 -0.567 -3.989 -0.198 0.218 -0.081 0.004
H15 -0.140 1.005 -2.123 -0.106 1.079 -2.113 -0.118 0.518 0.203 0.018
H16 -1.086 1.522 -0.710 -1.118 1.487 -0.709 -0.683 2.806 2.434 -0.037
H17 1.696 0.546 -0.717 1.672 0.635 -0.745 0.063 0.377 -0.413 0.022
H18 1.507 -0.840 0.381 1.545 -0.791 0.339 -0.371 0.503 -0.627 0.018
H19 -0.408 -0.355 1.864 -0.451 -0.384 1.862 -3.860 -6.017 -1.591 0.172
H20 -0.488 1.209 2.473 -0.481 1.248 2.556 -1.078 0.693 0.612 0.035

Sum of the work: 1.787 eV. Energy above the relaxed shape: 1.752 eV